## Geometry and vibrations, computed (gas phase, Å, at the energy minimum)

### C#C/C=C/n1nnc(/C(=C/OC)[N+](=O)[O-])n1, C8H7N5O3

Frequencies (harmonic, cm-1): 20, 34, 53, 61, 77, 107, 118, 123, 143, 162, 209, 261, 317, 334, 348, 369, 401, 444, 462, 510, 537, 634, 667, 679, 696, 754, 770, 844, 846, 882, 933, 958, 974, 1027, 1034, 1065, 1148, 1183, 1191, 1197, 1246, 1291, 1312, 1328, 1350, 1395, 1425, 1443, 1483, 1509, 1510, 1559, 1591, 1691, 1732, 2166, 3046, 3125, 3169, 3182, 3196, 3250, 3461
Zero-point energy: 412.9 kJ/mol
Entropy at 298.15 K (vibrations below 60 cm^-1 counted as 60): 532.2 J/(mol K)
Rotational constants (GHz): 1.326, 0.234, 0.204

23
C#C/C=C/n1nnc(/C(=C/OC)[N+](=O)[O-])n1
N -1.6517 0.1199 -0.0679
C -0.3374 -0.1324 0.1731
N -0.4511 0.7272 -1.6842
O 1.8576 -1.9062 0.5371
H 1.9126 0.8646 -2.8236
C 1.4017 1.7745 -4.7152
C -0.1445 1.2384 -2.9530
N -1.7030 0.6667 -1.2496
O -0.3169 -1.3776 3.6339
O 2.1756 -0.9004 2.4378
H -0.9104 -1.9153 5.4860
C 0.1275 -0.7038 1.4229
H 1.9221 2.5875 -6.7682
N 0.4428 0.2441 -0.8283
H -1.6723 -0.4262 4.8849
C -1.3480 -1.4315 4.6212
C -0.6820 -0.8160 2.4882
C 1.1052 1.2560 -3.4270
H -1.7001 -0.4544 2.3932
H -1.0115 1.5984 -3.4818
H -2.1918 -2.0157 4.2571
C 1.6796 2.2073 -5.8071
N 1.4960 -1.2051 1.4704

### C#C/C=C\n1nnc(/C(=C\OC)[N+](=O)[O-])n1, C8H7N5O3

Frequencies (harmonic, cm-1): 9, 42, 57, 70, 75, 84, 140, 163, 183, 232, 272, 281, 294, 355, 379, 399, 416, 512, 547, 557, 628, 651, 657, 700, 706, 763, 768, 771, 818, 832, 956, 963, 975, 989, 1021, 1046, 1107, 1177, 1183, 1225, 1238, 1258, 1288, 1343, 1376, 1393, 1426, 1448, 1479, 1510, 1516, 1555, 1586, 1695, 1723, 2165, 3052, 3140, 3177, 3187, 3224, 3250, 3460
Zero-point energy: 415.7 kJ/mol
Entropy at 298.15 K (vibrations below 60 cm^-1 counted as 60): 517.3 J/(mol K)
Rotational constants (GHz): 0.763, 0.360, 0.336

23
C#C/C=C\n1nnc(/C(=C\OC)[N+](=O)[O-])n1
C -0.5823 -0.6106 0.7442
N -0.5677 0.4435 -0.0583
H 0.4541 1.8105 -3.8797
H 1.9659 -0.3023 -0.0975
N -0.7514 -0.2685 2.0477
O -1.7213 -3.8499 -0.2728
C -0.4473 -1.9877 0.2718
N -1.7239 -2.6798 0.0804
H -0.6374 4.4345 -0.7297
H 1.8997 -0.9523 1.5663
O 1.9344 -2.3735 0.0528
C 0.1709 2.2472 -2.9543
H -1.0544 3.3861 1.3686
N -0.8501 1.0265 2.0733
O -2.7290 -2.0165 0.2909
C 0.6550 -2.7008 -0.0245
H 0.5150 -3.7096 -0.3840
H 3.3913 -1.1064 0.6064
C 2.3085 -1.0924 0.5672
C -0.5423 3.3580 -0.6878
C -0.1618 2.7088 -1.8900
N -0.7362 1.4340 0.8053
C -0.7897 2.8011 0.5035

### O=C(Nc1cncc(F)n1)[C@@H]1C[C@@H]2CCCO[C@@H]21, C12H14FN3O2

Frequencies (harmonic, cm-1): 16, 38, 54, 71, 103, 165, 191, 206, 226, 253, 294, 300, 321, 357, 380, 466, 484, 494, 504, 548, 578, 652, 670, 675, 690, 733, 761, 765, 776, 840, 857, 870, 885, 893, 937, 949, 952, 963, 984, 1013, 1024, 1035, 1073, 1089, 1097, 1114, 1157, 1173, 1178, 1206, 1222, 1239, 1243, 1267, 1276, 1287, 1290, 1293, 1324, 1352, 1353, 1362, 1372, 1387, 1404, 1415, 1455, 1467, 1483, 1492, 1499, 1511, 1589, 1600, 1638, 1746, 3000, 3027, 3039, 3047, 3069, 3076, 3077, 3097, 3098, 3120, 3145, 3212, 3261, 3498
Zero-point energy: 678.2 kJ/mol
Entropy at 298.15 K (vibrations below 60 cm^-1 counted as 60): 511.9 J/(mol K)
Rotational constants (GHz): 0.841, 0.226, 0.187

32
O=C(Nc1cncc(F)n1)[C@@H]1C[C@@H]2CCCO[C@@H]21
H 2.6706 -1.7721 -0.9115
C -0.0300 -3.6087 -0.3480
F -2.9909 4.4831 -0.3831
C 0.9454 -2.6338 0.2856
O 2.5540 1.4903 0.3100
N -1.3438 3.0021 -0.0479
N 0.5188 5.0201 -0.4573
H 1.9667 3.5700 -0.1350
C -0.7856 5.2681 -0.5234
C -0.0298 2.7586 0.0189
H 1.0501 -1.2035 -1.3796
C 1.5129 0.8706 0.4245
H -2.0793 -3.6456 -1.0400
N 0.2720 1.4345 0.3021
H 1.6871 -3.1660 0.8822
H -2.7322 -1.5076 0.0775
H 0.4443 -4.1163 -1.1896
O -0.8612 -0.9995 0.6121
H 2.3868 -0.7949 1.3378
H -1.9896 -2.6091 1.2505
H -0.5235 0.8117 0.3841
H 0.2419 -1.6611 2.2215
C 1.6678 -1.5562 -0.5547
H -1.1467 -2.2900 -1.6624
H -0.2829 -4.3788 0.3856
C 0.9119 3.7754 -0.1878
H -1.1189 6.2715 -0.7407
C -1.8124 -2.0239 0.3405
C -1.6850 4.2331 -0.3136
C 1.5409 -0.6187 0.6751
C 0.3559 -1.4917 1.1480
C -1.3155 -2.9116 -0.7815

### O=C(Nc1cncc(F)n1)[C@@H]1C[C@@H]2CCCO[C@H]21, C12H14FN3O2

Frequencies (harmonic, cm-1): 18, 36, 54, 58, 106, 157, 204, 214, 239, 259, 285, 304, 333, 360, 416, 431, 470, 493, 505, 531, 576, 588, 616, 641, 675, 698, 742, 763, 786, 823, 853, 874, 886, 889, 917, 950, 976, 978, 1012, 1024, 1030, 1049, 1075, 1094, 1125, 1139, 1157, 1176, 1187, 1200, 1201, 1216, 1227, 1241, 1248, 1284, 1288, 1300, 1322, 1340, 1351, 1372, 1375, 1400, 1426, 1445, 1454, 1462, 1484, 1500, 1506, 1511, 1572, 1603, 1636, 1768, 2941, 2997, 3030, 3038, 3040, 3073, 3087, 3087, 3096, 3124, 3160, 3213, 3259, 3573
Zero-point energy: 677.2 kJ/mol
Entropy at 298.15 K (vibrations below 60 cm^-1 counted as 60): 513.9 J/(mol K)
Rotational constants (GHz): 0.909, 0.196, 0.166

32
O=C(Nc1cncc(F)n1)[C@@H]1C[C@@H]2CCCO[C@H]21
H -1.3221 0.4866 -0.6658
C -3.5868 3.3524 -0.4511
C 2.1928 -0.4704 -2.1590
C 3.1672 -1.5832 -1.7431
H 3.8226 -2.7377 -0.0176
H 2.5498 0.4918 -1.7731
C -2.4309 1.6973 0.5195
H 1.4065 0.0447 0.1332
H 2.1367 -0.4067 -3.2425
F -3.9429 3.9929 -1.5607
C -2.8997 2.1056 1.7740
H -0.8090 -2.0469 0.1148
H 4.1568 -1.2976 -2.1034
O -1.2441 -0.1530 2.4287
H -4.7420 4.6358 0.8432
N -2.7831 2.3347 -0.6011
H 1.3537 -1.2801 2.1628
N -1.5789 0.6217 0.3018
C 0.9499 -0.8500 -0.3206
H 1.3469 -2.9146 -0.4388
H 0.6832 -2.9127 1.9447
C -0.1849 -1.2977 0.6054
C 1.7385 -2.0601 0.1211
N -3.7205 3.1504 1.8817
C -1.0473 -0.2409 1.2349
C 3.1958 -1.8711 -0.2272
C -4.0768 3.7886 0.7715
C 0.9350 -1.9835 1.4453
O 0.8446 -0.6638 -1.7016
H 3.6095 -1.0186 0.3176
H 2.8873 -2.5007 -2.2647
H -2.6078 1.5868 2.6704

### C=CCc1ncccc1CC#N, C10H10N2

Frequencies (harmonic, cm-1): 49, 58, 84, 130, 133, 197, 259, 305, 358, 365, 419, 450, 470, 535, 557, 618, 672, 766, 799, 811, 874, 917, 938, 942, 953, 964, 983, 1006, 1026, 1075, 1101, 1142, 1180, 1223, 1250, 1261, 1278, 1316, 1320, 1332, 1339, 1457, 1469, 1479, 1487, 1492, 1622, 1639, 1688, 2301, 3049, 3052, 3091, 3106, 3140, 3160, 3180, 3190, 3215, 3236
Zero-point energy: 463.6 kJ/mol
Entropy at 298.15 K (vibrations below 60 cm^-1 counted as 60): 437.4 J/(mol K)
Rotational constants (GHz): 1.027, 0.897, 0.509

22
C=CCc1ncccc1CC#N
H 0.2671 1.1390 1.5060
H -1.5769 -2.5687 -2.4933
C 0.8309 3.0639 -0.4374
H -0.3717 2.0861 -1.8462
H 0.2984 4.0013 -0.5012
C -1.1910 -2.0604 -1.6196
H -1.3756 -1.9884 1.7462
H 1.5405 -0.0539 1.6568
N -0.4601 -0.6402 3.9918
C 0.2042 -0.4301 -0.8093
N -0.3063 -1.0877 -1.8534
C -0.0499 -0.3145 2.9614
C 1.1691 0.6799 -1.1441
C -1.6050 -2.4229 -0.3481
H 1.9974 0.7145 -0.4349
H 1.6766 3.0173 0.2375
H 1.5758 0.4562 -2.1298
H -2.3198 -3.2200 -0.2088
C -1.0768 -1.7368 0.7373
C 0.4750 2.0118 -1.1732
C -0.1584 -0.7201 0.5151
C 0.4566 0.0738 1.6473

### BCOC(F)(F)F, C2H4BF3O

Frequencies (harmonic, cm-1): 63, 115, 186, 258, 338, 436, 437, 578, 586, 641, 683, 785, 924, 983, 1070, 1108, 1188, 1237, 1272, 1274, 1319, 1383, 1451, 2623, 2716, 3012, 3053
Zero-point energy: 177.8 kJ/mol
Entropy at 298.15 K (vibrations below 60 cm^-1 counted as 60): 353.1 J/(mol K)
Rotational constants (GHz): 5.168, 1.712, 1.670

11
BCOC(F)(F)F
C -0.9844 -0.2480 -1.3767
F -1.8346 -1.1707 -1.7862
H 0.5850 -1.1858 2.2641
H 1.2930 0.4372 -0.2805
B 0.9498 -0.1678 1.7791
F -0.0242 -0.1216 -2.3022
H -0.0206 1.2973 0.4945
O -0.5046 -0.6113 -0.1842
C 0.4392 0.3081 0.3939
F -1.6269 0.9269 -1.3380
H 1.7284 0.5358 2.3361